# Bond lengths and angles (computed, isolated molecules, atoms numbered as in the SMILES, hydrogens last)

## O=C(Nc1cccc2nn[nH]c12)N[C@H]1CNCOC1

bond: length (Å)
O1=C2: 1.224
C2-N3: 1.374
N3-C4: 1.406
C4:C5: 1.385
C5:C6: 1.409
C6:C7: 1.376
C7:C8: 1.400
C8:N9: 1.374
N9:N10: 1.295
N10:N11: 1.341
N11:C12: 1.356
C2-N13: 1.362
N13-C14: 1.453
C14-C15: 1.532
C15-N16: 1.459
N16-C17: 1.432
C17-O18: 1.430
O18-C19: 1.419
C12:C4: 1.407
C19-C14: 1.521
C12:C8: 1.402

angle: value (degrees)
O1-C2-N3: 124.6
O1-C2-N13: 121.7
N3-C2-N13: 113.7
C2-N3-C4: 129.9
N3-C4-C5: 117.5
N3-C4-C12: 126.7
C5-C4-C12: 115.7
C4-C5-C6: 122.9
C5-C6-C7: 121.4
C6-C7-C8: 116.5
C7-C8-N9: 129.3
C7-C8-C12: 122.3
N9-C8-C12: 108.4
C8-N9-N10: 108.1

## O=C(Nc1cccc2nncnc12)[C@H]1C[C@H]2NCC[C@@H]21

bond: length (Å)
O1=C2: 1.216
C2-N3: 1.371
N3-C4: 1.390
C4:C5: 1.376
C5:C6: 1.418
C6:C7: 1.368
C7:C8: 1.414
C8:N9: 1.360
N9:N10: 1.302
N10:C11: 1.359
C11:N12: 1.312
N12:C13: 1.350
C2-C14: 1.505
C14-C15: 1.571
C15-C16: 1.549
C16-N17: 1.448
N17-C18: 1.511
C18-C19: 1.570
C19-C20: 1.513
C13:C4: 1.427
C20-C14: 1.558
C13:C8: 1.409
C20-C16: 1.496

angle: value (degrees)
O1-C2-N3: 123.3
O1-C2-C14: 122.3
N3-C2-C14: 114.4
C2-N3-C4: 127.6
N3-C4-C5: 126.1
N3-C4-C13: 115.3
C5-C4-C13: 118.5
C4-C5-C6: 120.3
C5-C6-C7: 122.3
C6-C7-C8: 118.3
C7-C8-N9: 119.2
C7-C8-C13: 120.4
N9-C8-C13: 120.4
C8-N9-N10: 119.0

## O=C(Nc1cccc2nncnc12)[C@H]1C[C@@H]2NCC[C@H]21

bond: length (Å)
O1=C2: 1.216
C2-N3: 1.372
N3-C4: 1.389
C4:C5: 1.377
C5:C6: 1.418
C6:C7: 1.368
C7:C8: 1.414
C8:N9: 1.360
N9:N10: 1.302
N10:C11: 1.359
C11:N12: 1.313
N12:C13: 1.350
C2-C14: 1.513
C14-C15: 1.565
C15-C16: 1.550
C16-N17: 1.448
N17-C18: 1.510
C18-C19: 1.570
C19-C20: 1.518
C13:C4: 1.427
C20-C14: 1.564
C13:C8: 1.409
C20-C16: 1.498

angle: value (degrees)
O1-C2-N3: 123.3
O1-C2-C14: 123.7
N3-C2-C14: 113.0
C2-N3-C4: 127.8
N3-C4-C5: 126.2
N3-C4-C13: 115.3
C5-C4-C13: 118.5
C4-C5-C6: 120.3
C5-C6-C7: 122.3
C6-C7-C8: 118.3
C7-C8-N9: 119.2
C7-C8-C13: 120.4
N9-C8-C13: 120.4
C8-N9-N10: 119.0

## O=C(Nc1ccccc1)C(=O)C1(Sc2cnns2)CC1

bond: length (Å)
O1=C2: 1.216
C2-N3: 1.350
N3-C4: 1.406
C4:C5: 1.394
C5:C6: 1.391
C6:C7: 1.389
C7:C8: 1.391
C8:C9: 1.386
C2-C10: 1.539
C10=O11: 1.211
C10-C12: 1.494
C12-S13: 1.775
S13-C14: 1.744
C14:C15: 1.377
C15:N16: 1.363
N16:N17: 1.280
N17:S18: 1.697
C12-C19: 1.510
C19-C20: 1.496
C9:C4: 1.396
C20-C12: 1.502
S18:C14: 1.699

angle: value (degrees)
O1-C2-N3: 127.9
O1-C2-C10: 120.7
N3-C2-C10: 111.4
C2-N3-C4: 128.6
N3-C4-C5: 122.8
N3-C4-C9: 117.1
C5-C4-C9: 120.2
C4-C5-C6: 119.0
C5-C6-C7: 121.2
C6-C7-C8: 119.4
C7-C8-C9: 120.2
C8-C9-C4: 120.1
C2-C10-O11: 120.8
C2-C10-C12: 115.5

## O=C(Nc1ccccc1)C1(CN[C@H]2CCCN2)CCSCC1

bond: length (Å)
O1=C2: 1.219
C2-N3: 1.369
N3-C4: 1.406
C4:C5: 1.396
C5:C6: 1.392
C6:C7: 1.389
C7:C8: 1.392
C8:C9: 1.387
C2-C10: 1.534
C10-C11: 1.551
C11-N12: 1.448
N12-C13: 1.459
C13-C14: 1.529
C14-C15: 1.537
C15-C16: 1.547
C16-N17: 1.475
C10-C18: 1.534
C18-C19: 1.524
C19-S20: 1.806
S20-C21: 1.804
C21-C22: 1.521
C9:C4: 1.399
C22-C10: 1.538
N17-C13: 1.460

angle: value (degrees)
O1-C2-N3: 123.0
O1-C2-C10: 122.6
N3-C2-C10: 114.3
C2-N3-C4: 127.5
N3-C4-C5: 123.7
N3-C4-C9: 116.8
C5-C4-C9: 119.6
C4-C5-C6: 119.2
C5-C6-C7: 121.4
C6-C7-C8: 119.2
C7-C8-C9: 120.2
C8-C9-C4: 120.5
C2-C10-C11: 110.5
C2-C10-C18: 109.5

## O=C(Nc1ccccc1)[C@]1(Cl)NCCC[C@H]2CCS[C@H]21

bond: length (Å)
O1=C2: 1.216
C2-N3: 1.354
N3-C4: 1.403
C4:C5: 1.397
C5:C6: 1.386
C6:C7: 1.391
C7:C8: 1.389
C8:C9: 1.392
C2-C10: 1.544
C10-Cl11: 1.825
C10-N12: 1.439
N12-C13: 1.465
C13-C14: 1.522
C14-C15: 1.528
C15-C16: 1.535
C16-C17: 1.531
C17-C18: 1.522
C18-S19: 1.815
S19-C20: 1.839
C9:C4: 1.395
C20-C10: 1.539
C20-C16: 1.543

angle: value (degrees)
O1-C2-N3: 126.4
O1-C2-C10: 121.5
N3-C2-C10: 112.1
C2-N3-C4: 128.7
N3-C4-C5: 116.9
N3-C4-C9: 123.3
C5-C4-C9: 119.9
C4-C5-C6: 120.3
C5-C6-C7: 120.2
C6-C7-C8: 119.3
C7-C8-C9: 121.3
C8-C9-C4: 119.1
C2-C10-Cl11: 104.2
C2-C10-N12: 111.2